**Reaction thermochemistry, calculated (isolated molecules, 298.15 K, from a machine-learned potential, ±0.03 eV)**

reaction                                                                        type                                                reaction enthalpy (eV)
O=CCC(=O)C=CCO + water (O) ⇌ O=CCC(=O)C(O)CCO                                   addition of water to the C=C bond                   -0.557
O=CCC(=O)C=CCO + hydrogen ([H][H]) ⇌ O=C(C=CCO)CCO                              hydrogenation of the C=O bond                       -0.899
O=CCC(=O)C=CCO + hydrogen ([H][H]) ⇌ O=CCC(O)C=CCO                              hydrogenation of the C=O bond                       -0.607
O=CCC(=O)C=CCO + methanol (CO) ⇌ COC(O)(C=CCO)CC=O                              addition of methanol to the carbonyl group          -0.366
O=CCC(=O)C=CCO + hydrogen cyanide (C#N) ⇌ N#CC(O)(C=CCO)CC=O                    addition of hydrogen cyanide to the carbonyl group  -0.358
O=CCC(=O)C=CCO + chlorine (ClCl) ⇌ O=CC(Cl)C(=O)C=CCO + hydrogen chloride (Cl)  chlorination of a saturated carbon                  -1.060
O=CCC(=O)C=CCO + methylamine (CN) ⇌ CN=CCC(=O)C=CCO + water (O)                 imine formation with methylamine                    -0.246
O=CCC(=O)C=CCO + bromine (BrBr) ⇌ O=CCC(=O)C(Br)C(Br)CO                         addition of bromine to the C=C bond                 -1.063